Conformers of CC(C)(C)N1CCN[C@H]1SC[C@H]1CCC[C@@H]2NCC[C@@H]12, calculated (isolated molecules, atoms numbered as in the SMILES, hydrogens last, ±0.4 kJ/mol)

conformer	shape	relative energy (kJ/mol)
1	C1-C2-N5-C6 68°; N8-C9-S10-C11 86°; C9-S10-C11-C12 144°; S10-C11-C12-C13 64°; C11 on C12 axial; N17 on C16 equatorial; C19 on C20 equatorial	0.0
2	C1-C2-N5-C6 -53°; N8-C9-S10-C11 81°; C9-S10-C11-C12 148°; S10-C11-C12-C13 63°; C11 on C12 axial; N17 on C16 equatorial; C19 on C20 equatorial	0.1
3	C1-C2-N5-C6 -55°; N8-C9-S10-C11 64°; C9-S10-C11-C12 84°; S10-C11-C12-C13 65°; C11 on C12 axial; N17 on C16 equatorial; C19 on C20 equatorial	2.8
4	C1-C2-N5-C6 51°; N8-C9-S10-C11 173°; C9-S10-C11-C12 79°; S10-C11-C12-C13 66°; C11 on C12 axial; N17 on C16 equatorial; C19 on C20 equatorial	4.1
5	C1-C2-N5-C6 67°; N8-C9-S10-C11 155°; C9-S10-C11-C12 -135°; S10-C11-C12-C13 70°; C11 on C12 axial; N17 on C16 equatorial; C19 on C20 equatorial	8.6